Heats of reaction, computed (gas phase, 298.15 K, ±0.6 kcal/mol)

| reaction | reaction enthalpy (kcal/mol) | Gibbs energy of reaction (kcal/mol) |
| --- | --- | --- |
| C=C(C)CCCCOC + C -> C=CC + CCCCCOC | 6.1 | 3.5 |
| C=CCCCC1CC1 + BrBr -> BrCC(Br)CCCC1CC1 | -30.3 | -18.7 |
| C=CCCCC=O + O -> CC(O)CCCC=O | -11.6 | -0.9 |
| C=CCCCCC(C)C + O -> CC(C)CCCCC(C)O | -11.9 | 0.2 |